# Conformers of COC(=O)[C@@H](COC(F)(F)F)OC(C)=O (calculated, gas phase, atoms numbered as in the SMILES, hydrogens last, ±0.4 kJ/mol)

{"conformer": "1", "shape": "C1-O2-C3-O4 1°; O2-C3-C5-C6 59°; C3-C5-C6-O7 52°; C5-C6-O7-C8 -172°; C6-O7-C8-F9 -58°", "relative_energy_kj_per_mol": 0.00}
{"conformer": "2", "shape": "C1-O2-C3-O4 -1°; O2-C3-C5-C6 77°; C3-C5-C6-O7 -171°; C5-C6-O7-C8 -180°; C6-O7-C8-F9 -61°", "relative_energy_kj_per_mol": 0.82}
{"conformer": "3", "shape": "C1-O2-C3-O4 1°; O2-C3-C5-C6 -116°; C3-C5-C6-O7 58°; C5-C6-O7-C8 180°; C6-O7-C8-F9 -60°", "relative_energy_kj_per_mol": 1.50}
{"conformer": "4", "shape": "C1-O2-C3-O4 4°; O2-C3-C5-C6 -111°; C3-C5-C6-O7 -169°; C5-C6-O7-C8 180°; C6-O7-C8-F9 59°", "relative_energy_kj_per_mol": 3.11}